# Reaction thermochemistry (calculated, isolated molecules, 298.15 K, machine-learned potential, ±0.03 eV)

reaction: type | ΔH (eV) | ΔG (eV)
CCNCC(C)(C)CCl + hydrogen chloride (Cl) → CCNCC(C)(C)C + chlorine (ClCl): reverse of the chlorination of a saturated carbon | 1.290 | 1.255
CC(Cl)NCC(C)(C)C + hydrogen chloride (Cl) → CCNCC(C)(C)C + chlorine (ClCl): reverse of the chlorination of a saturated carbon | 1.622 | 1.581
neopentane (CC(C)(C)C) + CCNC → CCNCC(C)(C)C + methane (C): reverse of the exchange of groups with methane | -0.169 | -0.150
ethane (CC) + CNCC(C)(C)C → CCNCC(C)(C)C + methane (C): reverse of the exchange of groups with methane | -0.200 | -0.170
CC(=NO)c1ncccc1N + water (O) → CC(=O)c1ncccc1N + hydroxylamine (NO): reverse of the oxime formation | 0.381 | 0.313
CC(=O)c1nc(Cl)ccc1N + hydrogen chloride (Cl) → CC(=O)c1ncccc1N + chlorine (ClCl): reverse of the chlorination of the aromatic ring | 1.320 | 1.305
CN=C(C)c1ncccc1N + water (O) → CC(=O)c1ncccc1N + methylamine (CN): reverse of the imine formation with methylamine | 0.021 | -0.030
CC(O)c1ncccc1N → CC(=O)c1ncccc1N + hydrogen ([H][H]): reverse of the hydrogenation of the C=O bond | 0.449 | 0.053
CC(O)(C#N)c1ncccc1N → CC(=O)c1ncccc1N + hydrogen cyanide (C#N): reverse of the addition of hydrogen cyanide to the carbonyl group | 0.321 | -0.198
CC(=O)c1ncc(Cl)cc1N + hydrogen chloride (Cl) → CC(=O)c1ncccc1N + chlorine (ClCl): reverse of the chlorination of the aromatic ring | 1.255 | 1.240
CC(O)(O)c1ncccc1N → CC(=O)c1ncccc1N + water (O): reverse of the hydration of the carbonyl group | 0.107 | -0.413
CC(=O)c1nccc([N+](=O)[O-])c1N + water (O) → CC(=O)c1ncccc1N + nitric acid (O[N+](=O)[O-]): reverse of the nitration of the aromatic ring with nitric acid | 1.264 | 1.183
CC(=O)NCOC(=O)C(O)(Cl)C(C)=O + hydrogen chloride (Cl) → CC(=O)NCOC(=O)C(O)C(C)=O + chlorine (ClCl): reverse of the chlorination of a saturated carbon | 1.242 | 1.190
CC(=O)NCOC(=O)C(O)C(C)(O)C#N → CC(=O)NCOC(=O)C(O)C(C)=O + hydrogen cyanide (C#N): reverse of the addition of hydrogen cyanide to the carbonyl group | 0.463 | -0.110
CC(=O)NCOC(=O)CO + acetone (CC(C)=O) → CC(=O)NCOC(=O)C(O)C(C)=O + methane (C): reverse of the exchange of groups with methane | -0.100 | 0.031
CC(=O)NCOC(=O)C(O)C(C)O → CC(=O)NCOC(=O)C(O)C(C)=O + hydrogen ([H][H]): reverse of the hydrogenation of the C=O bond | 0.772 | 0.363
CC(=O)C(C)O + CC(=O)NCOC=O → CC(=O)NCOC(=O)C(O)C(C)=O + methane (C): reverse of the exchange of groups with methane | -0.201 | -0.100
CC(=O)NCOC(=O)C(O)C(C)=NO + water (O) → CC(=O)NCOC(=O)C(O)C(C)=O + hydroxylamine (NO): reverse of the oxime formation | 0.463 | 0.384
CC(=O)C(O)C(=O)OCN + acetic acid (CC(=O)O) → CC(=O)NCOC(=O)C(O)C(C)=O + water (O): reverse of the hydrolysis of the C(=O)-N bond | -0.137 | -0.063
CC(=O)NCOC(=O)C(O)C(C)(O)O → CC(=O)NCOC(=O)C(O)C(C)=O + water (O): reverse of the hydration of the carbonyl group | 0.321 | -0.217